Enthalpies of isomers (calculated, isolated molecules, 298.15 K, ±2 kJ/mol):

C13H16OSi:

isomer: relative enthalpy (kJ/mol)
C[Si](C)(C)Oc1ccc2ccccc2c1: 0
C[Si](C)(C)c1ccc(-c2ccccc2)o1: 169
C[Si](C)(C)c1ccc(-c2ccco2)cc1: 182
COc1ccc(/C=C/C=C/C=C/[SiH3])cc1: 424

C13H15F3NO4PS:

C#C[C@H](OC(F)(F)F)[P@@](C)c1ncc(OCC)cc1S(C)(=O)=O: 0
C#C[C@H](OC(F)(F)F)[P@](C)c1ncc(OCC)cc1S(C)(=O)=O: 2